Calculated conformers (gas phase, atoms numbered as in the SMILES, hydrogens last, machine-learned potential, ±0.004 eV)

C#CCCC(=O)OC(=O)Cc1ccco1

conformer: shape | ΔE (eV)
1: C2-C3-C4-C5 72°; C3-C4-C5-O6 10°; C4-C5-O7-C8 169°; C5-O7-C8-O9 130°; O7-C8-C10-C11 -45° | 0.000
2: C2-C3-C4-C5 -179°; C3-C4-C5-O6 134°; C4-C5-O7-C8 -164°; C5-O7-C8-O9 -134°; O7-C8-C10-C11 34° | 0.004
3: C2-C3-C4-C5 74°; C3-C4-C5-O6 109°; C4-C5-O7-C8 168°; C5-O7-C8-O9 138°; O7-C8-C10-C11 -37° | 0.022
4: C2-C3-C4-C5 -179°; C3-C4-C5-O6 -111°; C4-C5-O7-C8 -175°; C5-O7-C8-O9 -123°; O7-C8-C10-C11 48° | 0.034
5: C2-C3-C4-C5 -73°; C3-C4-C5-O6 109°; C4-C5-O7-C8 178°; C5-O7-C8-O9 120°; O7-C8-C10-C11 -48° | 0.039

C#CCCC(=O)OC(=O)Cc1ccncc1

1: C2-C3-C4-C5 62°; C3-C4-C5-O6 -145°; C4-C5-O7-C8 -178°; C5-O7-C8-O9 -147°; O7-C8-C10-C11 53° | 0.000
2: C2-C3-C4-C5 -56°; C3-C4-C5-O6 130°; C4-C5-O7-C8 -168°; C5-O7-C8-O9 50°; O7-C8-C10-C11 58° | 0.033
3: C2-C3-C4-C5 70°; C3-C4-C5-O6 16°; C4-C5-O7-C8 -159°; C5-O7-C8-O9 -144°; O7-C8-C10-C11 39° | 0.034
4: C2-C3-C4-C5 179°; C3-C4-C5-O6 5°; C4-C5-O7-C8 -163°; C5-O7-C8-O9 42°; O7-C8-C10-C11 67° | 0.063
5: C2-C3-C4-C5 -179°; C3-C4-C5-O6 -2°; C4-C5-O7-C8 177°; C5-O7-C8-O9 122°; O7-C8-C10-C11 145° | 0.085

C=C(C)CC(=O)OC(=O)CC#CC

1: C1-C2-C4-C5 116°; C2-C4-C5-O6 85°; C4-C5-O7-C8 168°; C5-O7-C8-O9 138°; O7-C8-C10-C11 -38° | 0.000
2: C1-C2-C4-C5 114°; C2-C4-C5-O6 83°; C4-C5-O7-C8 168°; C5-O7-C8-O9 138°; O7-C8-C10-C11 -37° | 0.003
3: C1-C2-C4-C5 116°; C2-C4-C5-O6 129°; C4-C5-O7-C8 -46°; C5-O7-C8-O9 -21°; O7-C8-C10-C11 179° | 0.039
4: C1-C2-C4-C5 -110°; C2-C4-C5-O6 -87°; C4-C5-O7-C8 167°; C5-O7-C8-O9 138°; O7-C8-C10-C11 -33° | 0.068
5: C1-C2-C4-C5 118°; C2-C4-C5-O6 132°; C4-C5-O7-C8 -51°; C5-O7-C8-O9 -15°; O7-C8-C10-C11 48° | 0.070

C=C(C)CC(=O)OC(=O)CC(N)=O

1: C1-C2-C4-C5 -116°; C2-C4-C5-O6 -136°; C4-C5-O7-C8 53°; C5-O7-C8-O9 18°; O7-C8-C10-C11 159°; hydrogen bond N12-H···O9 2.00 Å | 0.000
2: C1-C2-C4-C5 114°; C2-C4-C5-O6 -5°; C4-C5-O7-C8 -153°; C5-O7-C8-O9 -163°; O7-C8-C10-C11 44° | 0.046
3: C1-C2-C4-C5 112°; C2-C4-C5-O6 -6°; C4-C5-O7-C8 153°; C5-O7-C8-O9 161°; O7-C8-C10-C11 -40° | 0.050
4: C1-C2-C4-C5 113°; C2-C4-C5-O6 -5°; C4-C5-O7-C8 168°; C5-O7-C8-O9 138°; O7-C8-C10-C11 -137°; hydrogen bond N12-H···O9 2.04 Å | 0.058

C=C(C)CC(=O)OC(=O)CCC#N

1: C1-C2-C4-C5 -113°; C2-C4-C5-O6 0°; C4-C5-O7-C8 151°; C5-O7-C8-O9 -28°; O7-C8-C10-C11 175° | 0.000
2: C1-C2-C4-C5 106°; C2-C4-C5-O6 91°; C4-C5-O7-C8 164°; C5-O7-C8-O9 147°; O7-C8-C10-C11 -161° | 0.015
3: C1-C2-C4-C5 114°; C2-C4-C5-O6 -1°; C4-C5-O7-C8 174°; C5-O7-C8-O9 124°; O7-C8-C10-C11 132° | 0.023
4: C1-C2-C4-C5 102°; C2-C4-C5-O6 87°; C4-C5-O7-C8 163°; C5-O7-C8-O9 146°; O7-C8-C10-C11 -153° | 0.027
5: C1-C2-C4-C5 117°; C2-C4-C5-O6 -18°; C4-C5-O7-C8 49°; C5-O7-C8-O9 8°; O7-C8-C10-C11 -178° | 0.032

C=C(C)CC(=O)OC(=O)COC(F)(F)F

1: C1-C2-C4-C5 107°; C2-C4-C5-O6 86°; C4-C5-O7-C8 165°; C5-O7-C8-O9 133°; O7-C8-C10-O11 -25° | 0.000
2: C1-C2-C4-C5 118°; C2-C4-C5-O6 133°; C4-C5-O7-C8 -53°; C5-O7-C8-O9 -10°; O7-C8-C10-O11 -4° | 0.023
3: C1-C2-C4-C5 -29°; C2-C4-C5-O6 130°; C4-C5-O7-C8 -25°; C5-O7-C8-O9 -26°; O7-C8-C10-O11 175° | 0.024
4: C1-C2-C4-C5 -114°; C2-C4-C5-O6 3°; C4-C5-O7-C8 -175°; C5-O7-C8-O9 -160°; O7-C8-C10-O11 165° | 0.067
5: C1-C2-C4-C5 112°; C2-C4-C5-O6 -5°; C4-C5-O7-C8 -179°; C5-O7-C8-O9 -169°; O7-C8-C10-O11 173° | 0.073